Calculated heats of reaction (isolated molecules, 298.15 K, machine-learned potential, ±0.03 eV)

| reaction | type | reaction enthalpy (eV) | ΔG (eV) |
| --- | --- | --- | --- |
| c1scc2c1NCN2 + ClCl (chlorine) = ClC1Nc2cscc2N1 + Cl (hydrogen chloride) | chlorination of a saturated carbon | -1.699 | -1.682 |
| c1scc2c1NCN2 + O[N+](=O)[O-] (nitric acid) = O=[N+]([O-])c1scc2c1NCN2 + O (water) | nitration of the aromatic ring with nitric acid | -1.385 | -1.328 |
| c1scc2c1NCN2 + ClCl (chlorine) = Clc1scc2c1NCN2 + Cl (hydrogen chloride) | chlorination of the aromatic ring | -1.123 | -1.111 |